# Computed vibrations (isolated molecules, harmonic)

## COCNC(=O)[C@@H](C)N, C5H12N2O2

Vibrational wavenumbers, cm⁻¹: 52, 56, 96, 125, 199, 210, 240, 252, 298, 330, 389, 402, 528, 545, 656, 671, 760, 846, 879, 940, 954, 1025, 1052, 1103, 1126, 1154, 1175, 1184, 1225, 1244, 1295, 1352, 1366, 1377, 1408, 1429, 1481, 1497, 1499, 1504, 1507, 1514, 1558, 1663, 1752, 3020, 3036, 3039, 3059, 3084, 3113, 3134, 3144, 3148, 3508, 3593, 3595
Zero-point energy: 480.8 kJ/mol
Entropy at 298.15 K (vibrations below 60 cm^-1 counted as 60): 422.8 J/(mol K)
Rotational constants (GHz): 2.666, 0.967, 0.907

## [N-]=[N+]=N/C=C/N, C2H4N4

Vibrational wavenumbers, cm⁻¹: 73, 146, 249, 324, 355, 486, 519, 665, 673, 787, 934, 1025, 1112, 1241, 1314, 1329, 1379, 1658, 1734, 2182, 3164, 3201, 3557, 3660
Zero-point energy: 190.0 kJ/mol
Entropy at 298.15 K (vibrations below 60 cm^-1 counted as 60): 329.8 J/(mol K)
Rotational constants (GHz): 29.609, 1.491, 1.422

## COC(=O)[C@@H]1C[C@@H]2OC[C@H]3CCCC[C@]32C1, C13H20O3

Vibrational wavenumbers, cm⁻¹: 11, 55, 66, 110, 141, 158, 167, 215, 223, 250, 295, 327, 351, 366, 376, 428, 454, 459, 524, 546, 593, 626, 723, 748, 767, 783, 811, 843, 877, 885, 911, 926, 929, 956, 964, 973, 989, 1014, 1038, 1048, 1065, 1076, 1090, 1102, 1108, 1123, 1139, 1176, 1185, 1186, 1205, 1221, 1226, 1245, 1255, 1266, 1276, 1286, 1303, 1312, 1318, 1342, 1351, 1359, 1363, 1374, 1381, 1390, 1396, 1402, 1411, 1479, 1486, 1491, 1492, 1496, 1498, 1503, 1508, 1508, 1530, 1789, 3010, 3013, 3016, 3024, 3027, 3044, 3049, 3056, 3061, 3065, 3066, 3074, 3078, 3082, 3086, 3102, 3104, 3122, 3147, 3180
Zero-point energy: 837.6 kJ/mol
Entropy at 298.15 K (vibrations below 60 cm^-1 counted as 60): 497.8 J/(mol K)
Rotational constants (GHz): 1.219, 0.302, 0.273

## COC(=O)[C@@H]1C[C@H]2OC[C@@H]3CCCC[C@@]32C1, C13H20O3

Vibrational wavenumbers, cm⁻¹: 10, 48, 97, 115, 152, 162, 173, 209, 231, 249, 273, 300, 346, 349, 369, 419, 436, 457, 534, 575, 582, 635, 740, 752, 773, 798, 835, 851, 864, 877, 886, 920, 924, 956, 960, 981, 983, 1018, 1034, 1039, 1061, 1073, 1093, 1097, 1106, 1131, 1149, 1180, 1184, 1185, 1199, 1209, 1226, 1237, 1258, 1267, 1290, 1297, 1305, 1310, 1319, 1337, 1350, 1358, 1372, 1374, 1382, 1389, 1395, 1400, 1415, 1479, 1482, 1487, 1493, 1496, 1496, 1498, 1508, 1508, 1532, 1787, 3004, 3012, 3016, 3023, 3026, 3043, 3046, 3050, 3056, 3061, 3066, 3073, 3077, 3082, 3088, 3092, 3107, 3120, 3148, 3180
Zero-point energy: 837.3 kJ/mol
Entropy at 298.15 K (vibrations below 60 cm^-1 counted as 60): 494.6 J/(mol K)
Rotational constants (GHz): 1.274, 0.303, 0.275

## C#C/C=C\C=C/c1ccc([N+](=O)[O-])cc1, C12H9NO2

Vibrational wavenumbers, cm⁻¹: 29, 39, 52, 82, 103, 135, 184, 254, 265, 294, 308, 375, 404, 423, 472, 525, 566, 580, 627, 636, 655, 662, 699, 738, 768, 782, 800, 816, 855, 870, 890, 934, 981, 990, 1002, 1013, 1034, 1090, 1123, 1134, 1199, 1207, 1233, 1273, 1329, 1343, 1384, 1388, 1432, 1469, 1532, 1581, 1608, 1646, 1648, 1671, 2152, 3157, 3176, 3182, 3190, 3197, 3204, 3234, 3235, 3460
Zero-point energy: 468.5 kJ/mol
Entropy at 298.15 K (vibrations below 60 cm^-1 counted as 60): 485.1 J/(mol K)
Rotational constants (GHz): 2.061, 0.219, 0.203

## C#C/C=C\C=C\c1ccc([N+](=O)[O-])cc1, C12H9NO2

Vibrational wavenumbers, cm⁻¹: 16, 51, 55, 59, 127, 136, 160, 231, 264, 269, 317, 344, 416, 419, 477, 483, 534, 548, 622, 639, 658, 665, 696, 711, 756, 778, 842, 843, 856, 880, 895, 940, 964, 985, 995, 1010, 1032, 1122, 1134, 1140, 1202, 1222, 1248, 1296, 1324, 1345, 1351, 1384, 1425, 1451, 1534, 1580, 1618, 1644, 1648, 1674, 2151, 3147, 3168, 3177, 3188, 3192, 3204, 3235, 3236, 3460
Zero-point energy: 467.6 kJ/mol
Entropy at 298.15 K (vibrations below 60 cm^-1 counted as 60): 490.5 J/(mol K)
Rotational constants (GHz): 1.780, 0.213, 0.190